Reaction thermochemistry (computed, gas phase, 298.15 K, ±3 kJ/mol)

reaction                                                           reaction enthalpy (kJ/mol)  ΔG (kJ/mol)  log10 K
N#Cc1cc[nH]c1 + C = C#N + Cc1cc[nH]c1                              49.1                        45.6         -8.0
N#Cc1cc[nH]c1 + O[N+](=O)[O-] = N#Cc1c[nH]cc1[N+](=O)[O-] + O      -104.8                      -99.5        17.4
CP(C)CC(=O)ON=Cc1ccccc1 + ClCl = CP(C)CC(=O)ON=Cc1ccccc1Cl + Cl    -118.4                      -115.8       20.3
CP(C)CC(=O)ON=Cc1ccccc1 + ClCl = CP(C)CC(=O)ON=Cc1ccc(Cl)cc1 + Cl  -122.1                      -119.3       20.9
CSCCC(C)SC + ClCl = CSCC(Cl)C(C)SC + Cl                            -124.8                      -121.6       21.3
CSCCC(C)SC + OO = CSCCC(C)S(C)=O + O                               -219.5                      -212.2       37.2
CC(CCC=O)N(C)C + OO = CC(CCC(=O)O)N(C)C + O                        -373.6                      -362.4       63.5
CC(CCC=O)N(C)C + ClCl = CC(C(Cl)CC=O)N(C)C + Cl                    -121.0                      -115.3       20.2
CC(C)c1ccc2cccc(Cl)c2c1 + ClCl = CC(C)c1ccc2cccc(Cl)c2c1Cl + Cl    -80.1                       -76.7        13.4
CC(C)c1ccc2cccc(Cl)c2c1 + ClCl = CC(CCl)c1ccc2cccc(Cl)c2c1 + Cl    -119.4                      -116.7       20.5
CCC1CCN(F)CC1 + ClCl = FN1CCC(CCCl)CC1 + Cl                        -117.9                      -116.7       20.4
CCC1CCN(F)CC1 + C = CC + CC1CCN(F)CC1                              9.2                         6.0          -1.1
O=C1NCC1c1ccc(F)cc1 + ClCl = O=C1NCC1(Cl)c1ccc(F)cc1 + Cl          -116.9                      -114.2       20.0
O=C1NCC1c1ccc(F)cc1 + ClCl = O=C1NCC1c1ccc(F)cc1Cl + Cl            -125.6                      -122.4       21.4
NCC1CCCNC1N + ClCl = NCC1CCC(Cl)NC1N + Cl                          -151.2                      -150.2       26.3
NCC1CCCNC1N + ClCl = NC(Cl)C1CCCNC1N + Cl                          -142.4                      -140.1       24.5
Cc1csc(Cl)n1 + O[N+](=O)[O-] = Cc1nc(Cl)sc1[N+](=O)[O-] + O        -100.2                      -95.0        16.6
Cc1csc(Cl)n1 + ClCl = Cc1nc(Cl)sc1Cl + Cl                          -103.4                      -102.5       18.0
C#CCC1CC(=O)OC1=O + ClCl = C#CCC1C(=O)OC(=O)C1Cl + Cl              -100.8                      -98.2        17.2
C#CCC1CC(=O)OC1=O + C = C#CC + CC1CC(=O)OC1=O                      6.9                         0.5          -0.1
CNC(=O)C(N)c1ccc(N)cc1 + ClCl = CNC(=O)C(N)c1ccc(N)c(Cl)c1 + Cl    -127.5                      -123.5       21.6
CNC(=O)C(N)c1ccc(N)cc1 + ClCl = CNC(=O)C(N)(Cl)c1ccc(N)cc1 + Cl    -138.9                      -135.2       23.7
COCNCCc1ccccc1 + O[N+](=O)[O-] = COCNCCc1ccc([N+](=O)[O-])cc1 + O  -131.5                      -124.6       21.8
COCNCCc1ccccc1 + ClCl = COCNCCc1ccc(Cl)cc1 + Cl                    -125.9                      -121.8       21.3